Proton affinities of CC(C)c1cccc(O)n1 (computed, isolated molecules, 298.15 K, ±2 kJ/mol)

ion formed             atom  proton affinity (kJ/mol)
CC(C)c1cccc(O)[nH+]1   N     936.1
CC(C)c1cccc([OH2+])n1  O     750.6